Calculated enthalpies of isomers (gas phase, 298.15 K)

C8H7N3O4 (±3 kJ/mol):

isomer: relative enthalpy (kJ/mol)
C#C/C(=N\O)[C@@H](C)c1nnoc1C(=O)O: 392
O=[N+]([O-])[C@@H](O)c1ccc2cn[nH]c2c1O: 222
COC(=O)COc1ncnc(C#N)c1O: 0

C3H9O5PS (±0.8 kJ/mol):

CO[P@@](=O)(O)OC[S@](C)=O: 0
CO[P@@](=O)(O)OC[S@@](C)=O: 7

C3H5BrS (±0.6 kJ/mol):

S/C=C/CBr: 1
S/C=C\CBr: 0

C3H6N4O5 (±2 kJ/mol):

O=C(NC[N+](=O)[O-])NC[N+](=O)[O-]: 0
N[C@@H](C(=O)NC[N+](=O)[O-])[N+](=O)[O-]: 31

C4H9FN2 (±0.7 kJ/mol):

CN(/C=C/N)CF: 9
CN(/C=C\N)CF: 0

C10H16ClN5O3S (±4 kJ/mol):

CC(C)(C)N[C@@H](OC(=O)[C@H]1OCCS1)n1nnnc1Cl: 208
CNC(=O)[C@@H](NCS(N)(=O)=O)Nc1cc(Cl)ccc1N: 0